## Calculated bonds broken and formed (gas phase, 298.15 K, bond dissociation enthalpies in kcal/mol, ±0.5 kcal/mol)

O=CCOC(=O)C(O)S + F -> OC(F)S + O=CCOC=O
Broken: C-C in O=CCOC(=O)C(O)S 86.8, F-H in F 136.3
Formed: C-F in OC(F)S 112.2, C-H in O=CCOC=O 100.5
ΔH = 223.1 - 212.7 = 10.4 kcal/mol

CC(C)(C)C(O)COP(=O)(O)O + Cl -> O=P(O)(O)OCCl + CC(C)(C)CO
Broken: C-C in CC(C)(C)C(O)COP(=O)(O)O 90.8, Cl-H in Cl 103.0
Formed: C-Cl in O=P(O)(O)OCCl 83.9, C-H in CC(C)(C)CO 95.7
ΔH = 193.8 - 179.6 = 14.2 kcal/mol

CCC(O)COP(=O)(O)O + F -> O=P(O)(O)OCC(O)F + CC
Broken: C-C in CCC(O)COP(=O)(O)O 84.7, F-H in F 136.3
Formed: C-F in O=P(O)(O)OCC(O)F 113.2, C-H in CC 101.0
ΔH = 221.0 - 214.2 = 6.8 kcal/mol